# Effects of one substituent, calculated (isolated molecules, 298.15 K, ±2 kJ/mol)

## Bond dissociation enthalpy

substituent: molecule; product; bond dissociation enthalpy (kJ/mol)
- isopropyl: CC(C)CC(CC=O)c1ccc(F)cc1; CC(C)C[CH]c1ccc(F)cc1 + [CH2]C=O; 290.1
- H: CC(CC=O)c1ccc(F)cc1; C[CH]c1ccc(F)cc1 + [CH2]C=O; 291.1
- aminomethyl: NCCC(CC=O)c1ccc(F)cc1; NCC[CH]c1ccc(F)cc1 + [CH2]C=O; 293.8
- vinyl: C=CCC(CC=O)c1ccc(F)cc1; C=CC[CH]c1ccc(F)cc1 + [CH2]C=O; 294.1
- 2-oxopropyl: CC(=O)CCC(CC=O)c1ccc(F)cc1; CC(=O)CC[CH]c1ccc(F)cc1 + [CH2]C=O; 297.2

- mercapto: CC(CN)CS; CC([CH]S)CN + [H]; 395.2
- methyl: CCC(C)CN; C[CH]C(C)CN + [H]; 412.3
- chloromethyl: CC(CN)CCCl; CC([CH]CCl)CN + [H]; 413.0
- isopropyl: CC(C)CC(C)CN; CC(C)[CH]C(C)CN + [H]; 414.0
- H: CC(C)CN; [CH2]C(C)CN + [H]; 424.9

## Deprotonation enthalpy

substituent: molecule; product; deprotonation enthalpy (kJ/mol)
- nitro: O=[N+]([O-])c1ccc2c(Br)c[nH]c2c1; O=[N+]([O-])c1ccc2c(Br)c[n-]c2c1; 1368.0
- cyano: N#Cc1ccc2c(Br)c[nH]c2c1; N#Cc1ccc2c(Br)c[n-]c2c1; 1374.3
- carbamoyl: NC(=O)c1ccc2c(Br)c[nH]c2c1; NC(=O)c1ccc2c(Br)c[n-]c2c1; 1398.0
- acetoxy: CC(=O)Oc1ccc2c(Br)c[nH]c2c1; CC(=O)Oc1ccc2c(Br)c[n-]c2c1; 1405.8
- isopropyl: CC(C)c1ccc2c(Br)c[nH]c2c1; CC(C)c1ccc2c(Br)c[n-]c2c1; 1428.3